# Proton affinities of CN(C)c1ccc(Cl)nc1 (computed, isolated molecules, 298.15 K, machine-learned potential, ±2 kJ/mol)

{"ion_formed": "CN(C)c1ccc(Cl)[nH+]c1", "atom": "N", "proton_affinity_kj_per_mol": 946.0}
{"ion_formed": "C[NH+](C)c1ccc(Cl)nc1", "atom": "N", "proton_affinity_kj_per_mol": 903.3}